Enthalpies of isomers of C9H11F3O3, computed (gas phase, 298.15 K, ±1 kJ/mol):

| isomer | ΔH relative to the lowest isomer listed (kJ/mol) |
| --- | --- |
| O=C1OC[C@H](OC(F)(F)F)[C@@H]1C1CCC1 | 0 |
| O=C1OC[C@H](OC(F)(F)F)[C@H]1C1CCC1 | 1 |